**Computed electron affinities of radicals (isolated molecules, 298.15 K, machine-learned potential, ±0.02 eV)**

radical: anion, electron affinity (eV)
[O]P(=O)(O)CC=O: O=CCP(=O)([O-])O, 4.603
[CH2]C(=O)Nc1cccc(OC(C)=O)n1: [CH2-]C(=O)Nc1cccc(OC(C)=O)n1, 2.237
CC(=O)[N]c1cccc(OC(C)=O)n1: CC(=O)[N-]c1cccc(OC(C)=O)n1, 3.205
[CH2]C(=O)Oc1cccc(NC(C)=O)n1: [CH2-]C(=O)Oc1cccc(NC(C)=O)n1, 2.375
[CH2]C(=O)NC1CCC(CN)CC1Cl: [CH2-]C(=O)NC1CCC(CN)CC1Cl, 1.692
CC(=O)[N]C1CCC(CN)CC1Cl: CC(=O)[N-]C1CCC(CN)CC1Cl, 3.044
CC(=O)NC1CCC(C[NH])CC1Cl: CC(=O)NC1CCC(C[NH-])CC1Cl, 1.068
CSN1CC[C](C(N)=O)CC1: CSN1CC[C-](C(N)=O)CC1, 1.596
CSN1CCC(C([NH])=O)CC1: CSN1CCC(C([NH-])=O)CC1, 2.976